# Geometry (calculated, gas phase, Å, at the energy minimum)

## NNc1cccc2cccc(OCN3CCCCC3)c12, C16H21N3O

Rotational constants (GHz): 0.631, 0.209, 0.167

41
NNc1cccc2cccc(OCN3CCCCC3)c12
N -1.568 1.806 -2.027
N -0.475 1.080 -1.523
C 0.823 1.538 -1.715
C 1.093 2.426 -2.743
C 2.402 2.858 -3.015
C 3.452 2.413 -2.263
C 3.226 1.515 -1.193
C 4.328 1.068 -0.419
C 4.144 0.207 0.624
C 2.852 -0.243 0.954
C 1.762 0.173 0.221
O 0.497 -0.228 0.524
C 0.303 -1.209 1.567
N -1.059 -1.574 1.640
C -1.545 -2.251 0.439
C -2.926 -2.833 0.689
C -3.892 -1.741 1.131
C -3.331 -1.006 2.343
C -1.938 -0.479 2.042
C 1.909 1.065 -0.892
H -1.657 1.614 -3.017
H -1.399 2.804 -1.929
H -0.661 0.693 -0.618
H 0.287 2.778 -3.367
H 2.567 3.546 -3.833
H 4.463 2.736 -2.467
H 5.316 1.425 -0.677
H 4.987 -0.133 1.209
H 2.726 -0.909 1.792
H 0.623 -0.774 2.516
H 0.910 -2.084 1.328
H -0.833 -3.038 0.186
H -1.588 -1.559 -0.414
H -3.283 -3.318 -0.221
H -2.853 -3.597 1.466
H -4.871 -2.163 1.358
H -4.029 -1.029 0.312
H -3.275 -1.687 3.194
H -3.979 -0.175 2.624
H -1.504 -0.002 2.923
H -2.007 0.286 1.253

## NNc1cccc2ccn(C(=O)[C@H](C(F)F)[N+](=O)[O-])c12, C11H10F2N4O3

Rotational constants (GHz): 0.605, 0.229, 0.184

30
NNc1cccc2ccn(C(=O)[C@H](C(F)F)[N+](=O)[O-])c12
N -0.931 2.873 2.308
N -0.557 1.685 1.653
C -1.467 1.020 0.847
C -2.839 1.285 0.928
C -3.795 0.526 0.251
C -3.432 -0.553 -0.532
C -2.070 -0.829 -0.649
C -1.389 -1.908 -1.320
C -0.070 -1.772 -1.094
N 0.164 -0.617 -0.311
C 1.400 -0.029 -0.227
O 1.599 1.135 0.047
C 2.601 -0.945 -0.485
C 3.790 -0.452 0.326
F 4.858 -1.224 0.026
F 3.494 -0.641 1.630
N 2.974 -0.893 -1.942
O 3.432 0.158 -2.350
O 2.787 -1.904 -2.598
C -1.100 -0.034 -0.017
H -1.488 3.461 1.694
H -1.497 2.637 3.111
H 0.366 1.768 1.257
H -3.174 2.084 1.571
H -4.838 0.782 0.370
H -4.167 -1.169 -1.028
H -1.847 -2.692 -1.898
H 0.750 -2.356 -1.470
H 2.416 -1.986 -0.246
H 4.029 0.591 0.147

## NNc1cccc2nc(C(=O)N[C@H]3CCC[C@H]3F)cnc12, C14H16FN5O

Rotational constants (GHz): 0.890, 0.125, 0.113

37
NNc1cccc2nc(C(=O)N[C@H]3CCC[C@H]3F)cnc12
N 4.336 5.008 1.258
N 3.468 4.151 0.565
C 3.231 2.874 1.014
C 4.081 2.177 1.849
C 3.796 0.844 2.218
C 2.678 0.191 1.770
C 1.781 0.883 0.925
N 0.661 0.258 0.475
C -0.146 0.956 -0.290
C -1.386 0.294 -0.823
O -2.153 0.897 -1.560
N -1.555 -0.978 -0.417
C -2.651 -1.780 -0.886
C -2.375 -2.637 -2.122
C -3.576 -3.584 -2.137
C -3.918 -3.821 -0.646
C -3.103 -2.803 0.143
F -1.952 -3.426 0.651
C 0.107 2.305 -0.637
N 1.184 2.931 -0.223
C 2.041 2.223 0.554
H 4.236 4.871 2.260
H 5.289 4.779 1.008
H 2.660 4.617 0.187
H 4.983 2.646 2.214
H 4.490 0.332 2.871
H 2.454 -0.830 2.042
H -0.829 -1.389 0.149
H -3.483 -1.107 -1.100
H -2.278 -2.035 -3.023
H -1.446 -3.188 -1.970
H -3.372 -4.511 -2.666
H -4.416 -3.102 -2.638
H -4.982 -3.695 -0.450
H -3.639 -4.817 -0.309
H -3.616 -2.369 0.998
H -0.601 2.836 -1.256

## NNc1cccc2nncnc12, C7H7N5

Rotational constants (GHz): 1.710, 0.848, 0.570

19
NNc1cccc2nncnc12
N -2.972 -1.098 0.406
N -1.776 -0.999 -0.321
C -0.799 -0.107 0.048
C -1.012 1.011 0.826
C 0.043 1.911 1.117
C 1.312 1.716 0.648
C 1.562 0.568 -0.141
N 2.821 0.351 -0.609
N 3.053 -0.713 -1.322
C 2.028 -1.572 -1.563
N 0.784 -1.449 -1.163
C 0.528 -0.342 -0.436
H -2.788 -0.986 1.398
H -3.592 -0.354 0.117
H -1.433 -1.885 -0.652
H -2.000 1.218 1.211
H -0.177 2.777 1.726
H 2.126 2.393 0.857
H 2.293 -2.441 -2.148

## NNc1ccccc1C(F)(F)NS(=O)(=O)c1ccncc1, C12H12F2N4O2S

Rotational constants (GHz): 0.374, 0.339, 0.259

33
NNc1ccccc1C(F)(F)NS(=O)(=O)c1ccncc1
N 0.436 1.867 2.117
N 0.794 0.537 1.831
C -0.160 -0.382 1.429
C -1.516 -0.177 1.712
C -2.473 -1.099 1.318
C -2.112 -2.254 0.633
C -0.771 -2.479 0.360
C 0.203 -1.565 0.750
C 1.642 -1.846 0.424
F 2.420 -1.773 1.540
F 1.799 -3.110 -0.033
N 2.225 -0.902 -0.489
S 1.560 -0.591 -1.981
O 0.754 -1.681 -2.407
O 2.665 -0.119 -2.745
C 0.491 0.770 -1.645
C -0.881 0.587 -1.630
C -1.671 1.697 -1.343
N -1.179 2.910 -1.084
C 0.150 3.060 -1.124
C 1.032 2.025 -1.401
H -0.284 2.191 1.478
H 0.070 1.912 3.058
H 1.671 0.497 1.343
H -1.820 0.714 2.241
H -3.512 -0.908 1.549
H -2.858 -2.969 0.322
H -0.465 -3.363 -0.177
H 3.229 -1.007 -0.581
H -1.315 -0.385 -1.814
H -2.748 1.601 -1.308
H 0.524 4.054 -0.918
H 2.100 2.189 -1.425

## NNc1ccccc1/C=N/c1nnsn1, C8H8N6S

Rotational constants (GHz): 1.302, 0.256, 0.215

23
NNc1ccccc1/C=N/c1nnsn1
N 1.231 2.389 1.613
N 0.639 1.238 1.078
C 0.131 1.258 -0.180
C 0.072 2.447 -0.931
C -0.470 2.450 -2.199
C -0.976 1.281 -2.782
C -0.918 0.111 -2.061
C -0.371 0.062 -0.765
C -0.342 -1.220 -0.118
N 0.137 -1.417 1.070
C 0.131 -2.710 1.559
N -0.184 -3.810 0.787
N -0.107 -4.904 1.460
S 0.352 -4.545 3.017
N 0.456 -2.948 2.819
H 0.789 2.603 2.497
H 2.212 2.211 1.786
H 0.705 0.341 1.544
H 0.460 3.351 -0.490
H -0.501 3.380 -2.750
H -1.399 1.299 -3.776
H -1.296 -0.811 -2.486
H -0.749 -2.053 -0.691